Conformers, computed (gas phase, atoms numbered as in the SMILES, hydrogens last, machine-learned potential, ±0.1 kcal/mol):

**C[S@](=O)[C@@H](Cl)Cc1cccs1**

conformer: shape | ΔE (kcal/mol)
1: C1-S2-C4-Cl5 48°; S2-C4-C6-C7 58°; C4-C6-C7-C8 -101° | 0.00
2: C1-S2-C4-Cl5 -68°; S2-C4-C6-C7 163°; C4-C6-C7-C8 97° | 0.17
3: C1-S2-C4-Cl5 50°; S2-C4-C6-C7 62°; C4-C6-C7-C8 76° | 0.92
4: C1-S2-C4-Cl5 52°; S2-C4-C6-C7 172°; C4-C6-C7-C8 100° | 1.03
5: C1-S2-C4-Cl5 -54°; S2-C4-C6-C7 -63°; C4-C6-C7-C8 108° | 1.22

**O=C(Oc1cccc2cnc3ccccc3c12)n1cncn1**

1: O1-C2-O3-C4 -6°; C2-O3-C4-C5 76°; O1-C2-N18-C19 -4° | 0.00
2: O1-C2-O3-C4 7°; C2-O3-C4-C5 -85°; O1-C2-N18-C19 3° | 0.01
3: O1-C2-O3-C4 7°; C2-O3-C4-C5 -94°; O1-C2-N18-C19 2° | 0.05
4: O1-C2-O3-C4 1°; C2-O3-C4-C5 69°; O1-C2-N18-C19 -180° | 2.08